Computed electron affinities of radicals (gas phase, 298.15 K, machine-learned potential, ±0.5 kcal/mol)

| radical | anion | electron affinity (kcal/mol) |
| --- | --- | --- |
| [CH2]S(=O)(=O)c1cccc(OC)c1 | [CH2-]S(=O)(=O)c1cccc(OC)c1 | 54.9 |